Geometry (computed, isolated molecules, Å, at the energy minimum):

**C=CC/C=C/C(=C)COC, C9H14O**

Rotational constants (GHz): 2.255, 0.601, 0.526

24
C=CC/C=C/C(=C)COC
H 2.734 1.490 -2.209
H 0.861 0.405 2.727
H -0.216 -3.061 -1.729
H -1.203 0.918 -1.710
C -1.246 1.491 3.818
H -0.081 -2.050 0.437
O 0.769 1.239 -1.842
C -0.080 0.001 0.854
H 0.094 -1.179 2.614
C -1.244 0.441 2.998
H -0.326 2.000 4.076
C -0.226 -0.966 -1.435
H -0.100 1.007 0.454
H -2.181 -0.045 2.750
H 1.877 0.550 -3.451
C -0.015 -0.125 2.347
C 1.972 0.734 -2.376
H 2.271 -0.196 -1.888
H -0.458 0.248 -3.172
H -0.331 -2.029 -3.259
C -0.123 -1.047 0.020
C -0.332 0.386 -2.093
C -0.256 -2.080 -2.182
H -2.161 1.866 4.251

**C=CC/C=C/C(=C)N(C)C, C9H15N**

Rotational constants (GHz): 2.598, 0.628, 0.552

25
C=CC/C=C/C(=C)N(C)C
H -1.076 0.943 -0.993
N 0.905 -0.640 -1.816
H -1.936 2.760 3.129
C -0.046 1.915 2.875
H -1.358 -2.494 -0.112
C -2.070 1.259 1.522
C -0.473 -2.295 -0.696
H 2.170 -2.347 -1.785
H 2.417 0.758 -2.132
H -2.389 1.943 0.731
C 1.601 -1.717 -2.483
H 1.272 1.190 -0.859
C 1.822 0.369 -1.308
H 2.503 -0.043 -0.551
H 2.294 -1.290 -3.205
H 0.069 -3.137 -1.095
H 0.588 1.212 2.350
C -1.276 0.139 0.931
H 0.408 2.518 3.647
C -1.339 2.039 2.581
H 0.887 -2.345 -3.012
C -0.116 -1.020 -0.936
C -0.863 0.104 -0.338
H -1.008 -0.680 1.591
H -2.988 0.861 1.963

**C=CC/C=C\C(=C)N(C)C, C9H15N**

Rotational constants (GHz): 3.161, 0.594, 0.545

25
C=CC/C=C\C(=C)N(C)C
H 2.266 -1.604 -2.439
C 1.198 -1.772 -2.560
C -0.768 1.374 4.080
C -0.925 0.509 1.731
H 0.899 0.935 2.898
C -0.184 0.950 2.960
H -1.846 1.410 4.170
C 1.583 -0.685 -0.014
H -1.437 0.272 -2.283
C 0.025 1.149 -0.541
H -1.455 -1.490 -2.116
H 0.914 -2.658 -1.976
N 0.468 -0.590 -2.164
H 2.102 -1.605 -0.233
C -0.659 1.429 0.574
H 0.089 1.913 -1.309
H -1.995 0.510 1.948
H 0.993 -1.973 -3.610
H -0.979 -0.744 -3.654
H -0.631 -0.506 1.464
C -0.927 -0.642 -2.572
H -0.186 1.694 4.932
H 1.817 -0.185 0.913
C 0.711 -0.119 -0.868
H -1.072 2.427 0.669

**C=CC/C=C/C(=C)O, C7H10O**

Rotational constants (GHz): 6.283, 0.782, 0.732

18
C=CC/C=C/C(=C)O
O 2.101 1.683 -0.410
C -2.193 -0.818 -0.789
H -0.575 -2.187 -0.901
C -2.812 -1.271 -1.877
C 0.781 0.163 0.823
C 0.177 -0.289 -0.281
H 0.524 -0.245 1.793
C 1.803 1.201 0.831
H -2.630 0.000 -0.226
C 2.390 1.638 1.954
H -1.011 -1.723 0.743
H 2.109 1.216 2.905
H 3.147 2.410 1.938
H 2.774 2.361 -0.317
C -0.885 -1.347 -0.275
H -2.395 -2.081 -2.462
H -3.749 -0.849 -2.209
H 0.444 0.138 -1.240

**C=CC/C=C\C(=C)O, C7H10O**

Rotational constants (GHz): 3.780, 1.337, 1.171

18
C=CC/C=C\C(=C)O
H -1.308 -3.533 0.134
H 0.245 1.167 -1.824
H -1.200 1.930 0.672
C 1.702 1.264 -0.299
H 1.996 1.395 -2.376
O 0.451 -1.681 -0.121
H -2.723 -2.385 0.520
C -1.361 -0.102 0.320
C 0.820 1.082 0.909
C 1.291 1.273 -1.567
H 2.759 1.379 -0.088
C -1.686 -2.531 0.265
H 0.996 1.922 1.585
H -2.431 0.004 0.198
H 0.823 -0.897 -0.538
C -0.873 -1.474 0.146
C -0.652 0.997 0.617
H 1.152 0.191 1.446

**C#CC(=C)COC=C, C7H8O**

Rotational constants (GHz): 4.691, 1.081, 0.883

16
C#CC(=C)COC=C
H 2.413 -0.033 2.193
C 1.444 -1.852 1.714
O 0.996 0.348 0.830
C -0.654 0.906 -0.792
H -0.790 -0.666 0.648
C 1.652 -0.538 1.616
C -1.712 0.467 -1.649
C -0.028 -0.190 0.023
H 0.380 -0.957 -0.643
H -0.753 2.930 -1.346
C -2.595 0.036 -2.351
C -0.268 2.184 -0.736
H -3.375 -0.322 -2.976
H 0.534 2.483 -0.080
H 2.063 -2.414 2.395
H 0.693 -2.382 1.153